**Electron affinities of radicals (calculated, isolated molecules, 298.15 K, ±2 kJ/mol)**

| radical | anion | electron affinity (kJ/mol) |
| --- | --- | --- |
| [O]c1cnc(C2CC2)cn1 | [O-]c1cnc(C2CC2)cn1 | 269.6 |